## Electron affinities of radicals, calculated (isolated molecules, 298.15 K, ±0.6 kcal/mol)

{"radical": "O=S(=O)([N]CC1CC1)c1cccc(F)c1", "anion": "O=S(=O)([N-]CC1CC1)c1cccc(F)c1", "electron_affinity_kcal_per_mol": 78.0}
{"radical": "O=S(=O)([N]CC1CC1)c1cccc(O)c1", "anion": "O=S(=O)([N-]CC1CC1)c1cccc(O)c1", "electron_affinity_kcal_per_mol": 73.0}
{"radical": "[O]c1cccc(S(=O)(=O)NCC2CC2)c1", "anion": "O=S(=O)(NCC1CC1)c1cccc([O-])c1", "electron_affinity_kcal_per_mol": 68.6}
{"radical": "O=S(=O)([N]CCO)c1cccc(Cl)c1", "anion": "O=S(=O)([N-]CCO)c1cccc(Cl)c1", "electron_affinity_kcal_per_mol": 82.6}
{"radical": "O=S(=O)([N]CCO)c1cccc(F)c1", "anion": "O=S(=O)([N-]CCO)c1cccc(F)c1", "electron_affinity_kcal_per_mol": 82.0}
{"radical": "O=S(=O)([N]CCO)c1ccccc1", "anion": "O=S(=O)([N-]CCO)c1ccccc1", "electron_affinity_kcal_per_mol": 78.0}
{"radical": "O=S(=O)([N]CCc1ccccc1)c1ccccc1", "anion": "O=S(=O)([N-]CCc1ccccc1)c1ccccc1", "electron_affinity_kcal_per_mol": 74.2}
{"radical": "O=S(=O)([N]CCl)c1cccc(-c2ccccc2)c1", "anion": "O=S(=O)([N-]CCl)c1cccc(-c2ccccc2)c1", "electron_affinity_kcal_per_mol": 88.6}
{"radical": "O=S(=O)([N]CCl)c1cccc(C(F)(F)F)c1", "anion": "O=S(=O)([N-]CCl)c1cccc(C(F)(F)F)c1", "electron_affinity_kcal_per_mol": 93.8}